Tautomers (computed, gas phase, 298.15 K, machine-learned potential, ±3 kJ/mol)

| tautomer A | tautomer B | ΔH (A to B) (kJ/mol) | ΔG (A to B) (kJ/mol) |
| --- | --- | --- | --- |
| NC(=O)COC(=S)Cc1ccc(N)cc1 | N=C(O)COC(=S)Cc1ccc(N)cc1 | 53.2 | 54.1 |
| NC(=O)COC(=S)Cc1ccc(N)cc1 | NC(O)=COC(S)=Cc1ccc(N)cc1 | 160.7 | 158.5 |
| NC(=O)COC(=S)Cc1ccc(N)cc1 | NC(O)=COC(=S)Cc1ccc(N)cc1 | 105.8 | 104.8 |
| NC(=O)COC(=S)Cc1ccc(N)cc1 | N=C(O)COC(S)=Cc1ccc(N)cc1 | 108.2 | 106.2 |
| NCCC(=S)OC[N+](=O)[O-] | NCC=C(S)OC[N+](=O)[O-] | 61.0 | 56.9 |
| NCCC(=S)OC[N+](=O)[O-] | NCCC(=S)OC=[N+]([O-])O | 73.3 | 70.4 |
| NCCC(=S)OC[N+](=O)[O-] | NCC=C(S)OC=[N+]([O-])O | 118.5 | 114.1 |